## Bonds broken and formed, computed (gas phase, 298.15 K, bond dissociation enthalpies in kcal/mol, from a machine-learned potential, ±0.5 kcal/mol)

C=C(OC)C1NCCS1 + chlorine, ClCl -> C=C(OC)C1(Cl)NCCS1 + hydrogen chloride, Cl
Broken: C-H in C=C(OC)C1NCCS1 81.9, Cl-Cl in chlorine, ClCl 57.8
Formed: C-Cl in C=C(OC)C1(Cl)NCCS1 65.7, H-Cl in hydrogen chloride, Cl 103.0
ΔH = 139.7 - 168.7 = -29.0 kcal/mol